# Computed enthalpies of isomers (isolated molecules, 298.15 K)

## C15H20N4O2S2 (±1.4 kJ/mol)

isomer	relative enthalpy (kJ/mol)
CC(=O)Nc1ncsc1C[C@@H]1CO[C@H](N(CN)c2ccsc2)C1	0
CC(=O)Nc1ncsc1C[C@@H]1CO[C@@H](N(CN)c2ccsc2)C1	2

## C17H22N2O2S (±4 kJ/mol)

isomer	relative enthalpy (kJ/mol)
CCc1ccc2cnccc2c1NS(=O)(=O)C1CCCCC1	0
O=C(Oc1cccnc1)N1CC[C@@H]2S[C@@H]3CCC[C@H]3CC[C@@H]21	5
CNc1ccc(NS(=O)(=O)C2CCCCC2)c2ccccc12	15
C[C@@H](c1cccc(S(N)(=O)=O)c1)c1cccnc1C(C)(C)C	43
COC(=O)c1ccc(/N=N/[C@@]23CCCC[C@H]2CSCC3)cc1	82
COC(=O)c1ccc(S)c2c1C[C@@]2(C)/C=N/[C@H]1CCCCN1	130
C#C[C@@]12CCCN[C@H]1Cc1c(csc1NC(C)=O)[C@@H]2OCC	183
CCO[C@@]1(/C=C/c2cc(/C=N/O)c3c(c2)CC3)CCSCN1	359

## C5H2BrF3N2O2 (±1 kJ/mol)

isomer	relative enthalpy (kJ/mol)
FC(F)(F)O/C=C/c1nnoc1Br	0
FC(F)(F)O/C=C\c1nnoc1Br	6

## C5H10N2O2S (±0.8 kJ/mol)

isomer	relative enthalpy (kJ/mol)
CS(=O)(=O)/C=C/C=N/CN	0
CS(=O)(=O)/C=C\C=N\CN	9
CS(=O)(=O)/C=C/C=N\CN	15
CS(=O)(=O)/C=C\C=N/CN	30

## C13H21N5O2S2 (±1.3 kJ/mol)

isomer	relative enthalpy (kJ/mol)
COC(=O)[C@@H]1[C@H](S)[C@@H](C(C)C)Cc2nc(S)nnc2[C@H]1NN	0
COC(=O)[C@@H]1[C@H](S)[C@@H](C(C)C)Cc2nc(S)nnc2[C@@H]1NN	1
COC(=O)[C@@H]1[C@@H](S)[C@@H](C(C)C)Cc2nc(S)nnc2[C@H]1NN	5
COC(=O)[C@@H]1[C@@H](S)[C@H](C(C)C)Cc2nc(S)nnc2[C@H]1NN	5

## C6H10FNS2 (±0.8 kJ/mol)

isomer	relative enthalpy (kJ/mol)
F[C@@]1(S)CN[C@@H](S)[C@H]2C[C@H]21	0
F[C@@]1(S)CN[C@H](S)[C@@H]2C[C@@H]21	1
F[C@@]1(S)CN[C@@H](S)[C@@H]2C[C@@H]21	1

## C18H28N4 (±1.3 kJ/mol)

isomer	relative enthalpy (kJ/mol)
CC(C)(C)[C@@H]1CCCC[C@@]1(NN)N(C#N)Cc1ccccc1	0
CC(C)(C)[C@@H]1CCCC[C@]1(NN)N(C#N)Cc1ccccc1	10

## C7H9NO4 (±0.9 kJ/mol)

isomer	relative enthalpy (kJ/mol)
C[C@@H]1C(=O)NC(=O)[C@H]1CC(=O)O	0
C[C@@H]1C(=O)NC(=O)[C@@H]1CC(=O)O	6